## Conformers of COc1ccc([C@H]2CCC=C[C@H]2NC(C)=O)cc1 (calculated, isolated molecules, atoms numbered as in the SMILES, hydrogens last, ±0.1 kcal/mol)

| conformer | shape | ΔE (kcal/mol) |
| --- | --- | --- |
| 1 | C1-O2-C3-C4 2°; C5-C6-C7-C8 154°; C11-C12-N13-C14 -138°; C12-N13-C14-C15 -170° | 0.00 |
| 2 | C1-O2-C3-C4 0°; C5-C6-C7-C8 107°; C11-C12-N13-C14 -166°; C12-N13-C14-C15 -166° | 0.60 |
| 3 | C1-O2-C3-C4 0°; C5-C6-C7-C8 -74°; C11-C12-N13-C14 -162°; C12-N13-C14-C15 -168° | 0.71 |
| 4 | C1-O2-C3-C4 0°; C5-C6-C7-C8 -45°; C11-C12-N13-C14 -144°; C12-N13-C14-C15 11° | 0.91 |